Calculated heats of reaction (isolated molecules, 298.15 K, from a machine-learned potential, ±0.5 kcal/mol)

reaction: type; reaction enthalpy (kcal/mol)
- CP(C)C=S + chlorine, ClCl ⇌ CP(C=S)CCl + hydrogen chloride, Cl: chlorination of a saturated carbon; -25.9